**Bonds broken and formed, calculated (gas phase, 298.15 K, bond dissociation enthalpies in kcal/mol, ±0.5 kcal/mol)**

COC(=O)CC(=O)N=[N+]=[N-] + N → CN + [N-]=[N+]=NC(=O)CC(=O)O; broken C-O in COC(=O)CC(=O)N=[N+]=[N-] 89.4, N-H in N 107.2; formed C-N in CN 84.2, O-H in [N-]=[N+]=NC(=O)CC(=O)O 111.0; ΔH 196.6 - 195.2 = 1.4 kcal/mol